Isomers, computed (gas phase, 298.15 K)

C3H5N3O4 (±0.5 kcal/mol)

isomer                          enthalpy above the lowest of these (kcal/mol)
CC(=O)NC(=O)N[N+](=O)[O-]       0.0
NC(=O)/C(C[N+](=O)[O-])=N/O     30.9
NC(=O)C/C(=N\O)[N+](=O)[O-]     36.8
O=C(N[C@@H]1CO1)N[N+](=O)[O-]   37.1
NC(=O)[C@@H](C[N+](=O)[O-])N=O  49.4

C7H14N2OS (±0.5 kcal/mol)

isomer                         enthalpy above the lowest of these (kcal/mol)
CSN1C[C@@H](N(C)C)CC1=O        9.4
CN(C)N1CC[C@@H](S)CC1=O        17.4
CS[C@@H]1CC(=O)N(N(C)C)C1      20.0
CO[C@@]1(CN)CN[C@H]2SC[C@H]21  27.1
CSN1CC[C@@H](CN)CC1=O          0.0

C17H23BrN2O2S (±0.3 kcal/mol)

isomer                                  enthalpy above the lowest of these (kcal/mol)
CSc1cccnc1/C(=C/C1(Br)CCNCC1)CCOC(C)=O  0.0
CSc1cccnc1/C(=C\C1(Br)CCNCC1)CCOC(C)=O  0.9

C8H12O2Si (±0.5 kcal/mol)

isomer                              enthalpy above the lowest of these (kcal/mol)
COc1ccc(CO[SiH3])cc1                6.7
[SiH3]COCOc1ccccc1                  34.5
C#CCC(=O)C(=O)[Si](C)(C)C           39.4
COC(=O)/C=C/C=C/C=C/[SiH3]          39.6
c1coc([SiH2]OCC2CC2)c1              24.5
CC(=O)O[C@H]1C=C[C@@H]([SiH3])C=C1  25.0
C=C(C)CO[SiH2]c1ccco1               16.2
C=C(C)[SiH2]OCc1ccco1               17.4
O=C(O)C/C=C/C=C/C=C/[SiH3]          31.3
CO[SiH2]c1ccc(OC)cc1                0.0
C[Si](C)(C)c1ccc(C=O)o1             0.7
CC#CC(=O)C(=O)[Si](C)(C)C           37.2

C7H9NO4 (±0.2 kcal/mol)

isomer                                 enthalpy above the lowest of these (kcal/mol)
O=C[C@@H]1C[C@H]([N+](=O)[O-])CCC1=O   0.6
O=C[C@@H]1C[C@@H]([N+](=O)[O-])CCC1=O  0.0

C14H20N2O2 (±0.3 kcal/mol)

isomer                                    enthalpy above the lowest of these (kcal/mol)
CN(/C=C/C(C)(C)C)Cc1ccc([N+](=O)[O-])cc1  0.0
CN(/C=C\C(C)(C)C)Cc1ccc([N+](=O)[O-])cc1  5.7

C12H13F (±0.2 kcal/mol)

isomer                        enthalpy above the lowest of these (kcal/mol)
F[C@@H]1CCC=C[C@@H]1c1ccccc1  1.0
F[C@@H]1CCC=C[C@H]1c1ccccc1   0.0

C6H9NO (±0.18 kcal/mol)

isomer        enthalpy above the lowest of these (kcal/mol)
C#CC/N=C\CCO  5.3
C#CC/N=C/CCO  0.0